**Electron affinities of radicals, computed (gas phase, 298.15 K, ±0.6 kcal/mol)**

radical: anion, electron affinity (kcal/mol)
- [S]c1ccc2ccc(Cl)nc2c1: [S-]c1ccc2ccc(Cl)nc2c1, 65.7
- COc1ccc(CC[C](Cl)C(C)=O)cc1: COc1ccc(CC[C-](Cl)C(C)=O)cc1, 47.6
- [CH2]C(=O)C(Cl)CCc1ccc(OC)cc1: [CH2-]C(=O)C(Cl)CCc1ccc(OC)cc1, 53.9